**Calculated conformers of CCO[C@@H]1[C@H](C#N)CCC[C@@H]1C(=O)N(B(O)O)c1ccccc1 (gas phase, atoms numbered as in the SMILES, hydrogens last, ±0.4 kJ/mol)**

conformer  shape                                                                                                                                                                                                  relative energy (kJ/mol)
1          C1-C2-O3-C4 179°; C2-O3-C4-C5 -114°; C10-C11-C12-O13 -102°; C11-C12-N14-B15 -173°; C12-N14-B15-O16 179°; O3 on C4 axial; C6 on C5 equatorial; C12 on C11 equatorial; hydrogen bond O17-H···O13 1.78 Å  0.0
2          C1-C2-O3-C4 80°; C2-O3-C4-C5 -126°; C10-C11-C12-O13 -114°; C11-C12-N14-B15 16°; C12-N14-B15-O16 2°; O3 on C4 axial; C6 on C5 equatorial; C12 on C11 equatorial                                         28.7
3          C1-C2-O3-C4 -170°; C2-O3-C4-C5 -104°; C10-C11-C12-O13 -8°; C11-C12-N14-B15 -19°; C12-N14-B15-O16 179°; O3 on C4 axial; C6 on C5 equatorial; C12 on C11 equatorial                                      38.8
4          C1-C2-O3-C4 -173°; C2-O3-C4-C5 -110°; C10-C11-C12-O13 -12°; C11-C12-N14-B15 -14°; C12-N14-B15-O16 0°; O3 on C4 axial; C6 on C5 equatorial; C12 on C11 equatorial                                       39.0
5          C1-C2-O3-C4 180°; C2-O3-C4-C5 -108°; C10-C11-C12-O13 -116°; C11-C12-N14-B15 22°; C12-N14-B15-O16 -173°                                                                                                 65.6